Reaction thermochemistry (computed, gas phase, 298.15 K, ±3 kJ/mol)

| reaction | type | reaction enthalpy (kJ/mol) | ΔG (kJ/mol) |
| --- | --- | --- | --- |
| O=C(O)c1c[nH]c2cc(O)ccc12 + C (methane) -> Cc1c[nH]c2cc(O)ccc12 + O=CO (formic acid) | exchange of groups with methane | 54 | 43 |
| O=C(O)c1c[nH]c2cc(O)ccc12 + CN (methylamine) -> CNC(=O)c1c[nH]c2cc(O)ccc12 + O (water) | condensation of the acid with methylamine | -18 | -15 |
| O=C(O)c1c[nH]c2cc(O)ccc12 + O[N+](=O)[O-] (nitric acid) -> O=C(O)c1c([N+](=O)[O-])[nH]c2cc(O)ccc12 + O (water) | nitration of the aromatic ring with nitric acid | -101 | -92 |
| O=C(O)c1c[nH]c2cc(O)ccc12 + ClCl (chlorine) -> O=C(O)c1c(Cl)[nH]c2cc(O)ccc12 + Cl (hydrogen chloride) | chlorination of the aromatic ring | -106 | -104 |
| CSC1CC(S)CCC1=O + OO (hydrogen peroxide) -> CS(=O)C1CC(S)CCC1=O + O (water) | oxidation of the sulfur atom with hydrogen peroxide | -207 | -199 |
| CSC1CC(S)CCC1=O + ClCl (chlorine) -> CSC1C(=O)CCC(S)C1Cl + Cl (hydrogen chloride) | chlorination of a saturated carbon | -111 | -106 |
| CSC1CC(S)CCC1=O + O (water) -> CSC1CC(S)CCC1(O)O | hydration of the carbonyl group | -38 | 14 |
| CSC1CC(S)CCC1=O + [H][H] (hydrogen) -> CSC1CC(S)CCC1O | hydrogenation of the C=O bond | -69 | -30 |